**Reaction energies (calculated, gas phase, 298.15 K, from a machine-learned potential, ±3 kJ/mol)**

reaction: heat of reaction (kJ/mol)
- CO (methanol) + O=C(O)c1ccsc1OC(F)(F)F → COC(=O)c1ccsc1OC(F)(F)F + O (water): -22.2